**Computed tautomers (isolated molecules, 298.15 K, machine-learned potential, ±1.7 kJ/mol)**

tautomer A	tautomer B	ΔH (A to B) (kJ/mol)	ΔG (A to B) (kJ/mol)	B at equilibrium (%)
CCc1cccc(S)c1	CC=C1C=C(S)C=CC1	118	115	<1
CCc1cccc(S)c1	CC=C1C=CC=C(S)C1	113	110	<1
CCc1cccc(S)c1	CCC1=CC(=S)C=CC1	85	87	<1
CCc1cccc(S)c1	CCC1=CC(=S)CC=C1	98	99	<1
CCc1cocc1O	CCC1=COCC1=O	-26	-26	>99